Reaction thermochemistry (calculated, gas phase, 298.15 K, machine-learned potential, ±2 kJ/mol):

| reaction | type | heat of reaction (kJ/mol) | Gibbs energy of reaction (kJ/mol) | log10 K |
| --- | --- | --- | --- | --- |
| COCCCCC=O + hydrogen cyanide (C#N) -> COCCCCC(O)C#N | addition of hydrogen cyanide to the carbonyl group | -51.1 | -10.2 | 1.8 |
| COCCCCC=O + water (O) -> COCCCCC(O)O | hydration of the carbonyl group | -29.7 | 17.4 | -3.1 |